Tautomeric equilibria, computed (isolated molecules, 298.15 K, ±0.5 kcal/mol)

tautomer A: tautomer B | ΔH (A to B) (kcal/mol) | ΔG (A to B) (kcal/mol) | B at equilibrium (%)
- C=C(O)N1CCOC(CC)C1: CCC1CN(C(C)=O)CCO1 | -24.5 | -25.0 | >99